Electron affinities of radicals, calculated (gas phase, 298.15 K, ±0.03 eV)

| radical | anion | electron affinity (eV) |
| --- | --- | --- |
| [O]OC1CCCC1Cc1ccccc1 | [O-]OC1CCCC1Cc1ccccc1 | 1.533 |